# Calculated enthalpies of isomers (gas phase, 298.15 K)

## C8H7FO3 (±0.2 kcal/mol)

isomer,relative enthalpy (kcal/mol)
O=C(/C=C/c1ccco1)OCF,0.0
O=C(/C=C\c1ccco1)OCF,3.1

## C13H15ClO2 (±0.3 kcal/mol)

isomer,relative enthalpy (kcal/mol)
C=C[C@H](CCO)O/C=C\c1ccc(Cl)cc1,0.0
C=C[C@H](CCO)O/C=C/c1ccc(Cl)cc1,1.3

## C4H10N2O (±0.17 kcal/mol)

isomer,relative enthalpy (kcal/mol)
N[C@H]1CO[C@@H](N)C1,0.0
N[C@H]1CO[C@H](N)C1,0.9

## C8H10F2O2 (±0.5 kcal/mol)

isomer,relative enthalpy (kcal/mol)
O=C(O)[C@H]1C=CCC[C@@H]1C(F)F,0.0
O=C(O)[C@H]1CCC=C[C@@H]1C(F)F,0.0
O=C(O)C/C=C(/C(F)F)C1CC1,28.4
CC(=O)O/C(=C\C(F)F)C1CC1,35.2
CC(=O)O/C=C(/C(F)F)C1CC1,35.5
CC(=O)O[C@H]1C[C@H]1/C=C/C(F)F,35.5
COC(=O)/C=C(\C(F)F)C1CC1,38.4
COC(=O)/C(=C/C(F)F)C1CC1,39.8

## C7H13NO2 (±0.5 kcal/mol)

isomer,relative enthalpy (kcal/mol)
CC(=O)NC[C@H](C)C(C)=O,0.0
CC(=O)CCN(C)C(C)=O,8.3
C=CCNC(=O)CCCO,22.4

## C11H15NO2 (±0.6 kcal/mol)

isomer,relative enthalpy (kcal/mol)
CC(C)(C)c1c(O)cccc1C(N)=O,0.0
CC(=O)C[C@](N)(O)Cc1ccccc1,0.6
C#C[C@H]1C[C@H]2CN[C@H]2C[C@@H]1C(=O)OC,64.8

## C9H13NO (±0.2 kcal/mol)

isomer,relative enthalpy (kcal/mol)
C=CC/N=C/C=C/CC(C)=O,0.0
C=CC/N=C/C=C\CC(C)=O,1.1
C=CC/N=C\C=C\CC(C)=O,3.9

## C16H27NO3Si (±0.3 kcal/mol)

isomer,relative enthalpy (kcal/mol)
CC(C)[C@H](CO)c1ccccc1[C@H](O)/C(=N\O)[Si](C)(C)C,0.0
CC(C)[C@H](CO)c1ccccc1[C@@H](O)/C(=N/O)[Si](C)(C)C,0.2
CC(C)[C@H](CO)c1ccccc1[C@@H](O)/C(=N\O)[Si](C)(C)C,0.3
CC(C)[C@H](CO)c1ccccc1[C@H](O)/C(=N/O)[Si](C)(C)C,0.7